## Calculated geometry (isolated molecules, Å, at the energy minimum)

41
C17H20N2O2
C 0.468 3.437 -1.028
H -0.378 -0.300 -3.188
H 2.069 2.550 -3.126
C -0.618 -1.801 0.468
C 0.571 -0.534 -2.700
C 0.412 -0.414 -1.199
C 1.289 1.855 -2.807
H 2.609 0.154 -2.703
N -1.133 -3.509 4.225
C 1.658 0.424 -3.172
H 0.135 1.030 0.347
C -1.647 2.746 -0.318
H 1.253 -2.142 5.925
H 0.817 -1.567 -2.947
H -2.279 3.414 -0.913
O -0.451 3.426 0.044
H 1.048 -0.725 1.304
C 0.102 -2.002 2.757
H -0.027 3.821 -1.931
H -2.321 -2.987 -0.094
H -1.465 1.599 -2.157
H -2.604 -3.997 2.176
C 1.037 2.033 -1.310
C -1.819 -3.285 1.961
C 0.253 -1.436 1.466
H 1.364 -0.703 -0.739
H 0.385 2.133 -3.358
C 0.926 -1.702 3.851
C -0.932 -2.930 3.013
H 1.255 4.137 -0.757
H -2.154 2.540 0.622
H 1.800 0.332 -4.249
C -1.367 1.442 -1.082
N -0.351 -3.215 5.226
H 1.745 -1.001 3.760
C 0.659 -2.327 5.042
H 1.991 1.919 -0.785
C -1.665 -2.734 0.727
H -2.097 0.683 -0.802
C 0.051 0.997 -0.741
O -0.587 -1.363 -0.810
SMILES: c1cc2cc(O[C@H]3CCC[C@H]4COCC[C@H]43)ccc2nn1

41
C17H20N2O2
O 2.118 -0.236 3.563
H 0.663 1.080 -1.712
H 1.307 3.102 -0.360
C -2.339 -3.650 -3.773
H 2.220 2.264 2.737
H -3.424 1.180 -0.426
C -0.009 0.702 2.856
H 0.465 -0.493 0.546
C 0.646 1.361 1.640
H 2.617 2.575 -1.395
C 2.762 0.254 2.406
C 1.274 0.995 -0.813
C -3.270 -1.552 -2.450
H 0.192 2.343 1.490
C 2.915 2.104 0.690
C -3.821 -0.433 -1.769
H -0.408 -3.295 -2.919
H -2.050 -4.516 -4.351
C -1.655 0.009 -0.777
C -3.033 0.325 -0.959
C -1.903 -1.861 -2.272
H 3.410 3.039 0.947
N -4.101 -2.271 -3.249
H 3.709 1.399 0.421
H -1.042 0.436 2.628
H -0.024 1.414 3.683
H 3.805 0.411 2.676
C 2.144 1.556 1.909
C 2.019 2.291 -0.529
C -1.092 -1.064 -1.425
C 0.371 0.579 0.358
H 0.697 -1.326 2.547
O -1.009 0.845 0.065
H -4.868 -0.212 -1.916
C 0.757 -0.532 3.303
H 2.732 -0.506 1.610
H 2.007 0.206 -1.002
C -1.440 -2.977 -2.986
H -0.047 -1.315 -1.321
N -3.645 -3.304 -3.901
H 0.348 -0.926 4.231
SMILES: c1cc2cc(O[C@H]3CCC[C@@H]4COCC[C@@H]43)ccc2nn1

31
C14H15NO
C 3.031 -1.563 -1.705
C -3.882 0.414 0.585
C 3.332 -1.822 0.409
C -1.046 2.805 0.490
C -2.556 0.888 0.461
H -4.095 -0.641 0.486
H 3.233 -0.821 0.825
C 0.804 -1.533 -0.292
H 0.371 -1.957 0.620
H 3.527 -2.533 1.209
C 2.163 -2.121 -0.556
H 2.043 -3.201 -0.671
C -3.486 3.092 0.855
H -1.623 -1.022 0.101
C 0.011 1.978 0.247
H -5.915 0.959 0.929
C -0.191 0.580 0.102
H -3.346 4.162 0.964
C -4.895 1.304 0.831
H 4.678 -2.817 -0.998
H 5.076 -1.095 -0.843
H 2.856 -0.496 -1.828
N -4.717 2.644 0.967
O 0.938 -0.125 -0.138
H 0.127 -1.742 -1.126
H 2.974 -2.057 -2.673
H 1.020 2.356 0.158
C -1.451 0.038 0.206
H -0.894 3.871 0.600
C -2.358 2.278 0.603
C 4.270 -1.823 -0.819
SMILES: c1cc2cc(OCC3CCC3)ccc2cn1

38
C17H16N4O
C -0.931 0.582 -0.811
H 0.341 -3.425 -3.611
H 2.722 -5.504 0.114
H -1.480 4.459 2.775
C 1.032 -1.909 0.974
C -0.257 2.774 0.169
N 1.800 3.613 -0.413
H -3.309 1.236 0.565
C 1.636 -3.119 0.795
C -2.654 2.969 1.690
H 2.680 4.835 0.967
C 1.799 4.248 0.753
H -0.268 -1.440 -2.155
H -1.945 0.944 1.633
H -1.781 -0.023 -1.139
C 0.334 -1.294 -0.098
C 1.489 -5.059 -2.864
H 1.482 -5.601 -3.800
C 0.254 -1.899 -1.329
C 2.186 -5.023 -0.698
H -1.959 2.409 -1.024
H -3.422 2.824 2.449
C 1.573 -3.772 -0.462
H 1.068 -1.389 1.921
N 2.158 -5.661 -1.847
C -1.371 3.465 2.344
H 2.171 -3.591 1.609
O -0.222 -0.099 0.216
N 0.827 4.244 1.668
H -0.268 0.771 -1.656
C 0.879 -3.156 -1.526
H -3.031 3.723 0.993
H -1.094 2.797 3.164
C -0.230 3.499 1.373
C 0.854 -3.849 -2.758
C -2.383 1.670 0.945
N 0.741 2.860 -0.702
C -1.422 1.892 -0.222
SMILES: c1cc2cc(OC[C@H]3CCCc4ncnnc43)ccc2cn1